Calculated reaction enthalpies from bond strengths (isolated molecules, 298.15 K, bond dissociation enthalpies in kJ/mol, from a machine-learned potential, ±1.9 kJ/mol):

CCC=CCC#N + hydrogen fluoride, F → N#CCF + 1-butene, C=CCC; broken C-C in CCC=CCC#N 396.5, F-H in hydrogen fluoride, F 570.3; formed C-F in N#CCF 412.9, C-H in 1-butene, C=CCC 466.1; ΔH 966.8 - 879.0 = 87.8 kJ/mol